Calculated bonds broken and formed (isolated molecules, 298.15 K, bond dissociation enthalpies in kJ/mol, machine-learned potential, ±2 kJ/mol)

Fc1nccc(Br)n1 + Cl (hydrogen chloride) → Fc1ncc(Cl)c(Br)n1 + [H][H] (hydrogen): ΔH 80.5 kJ/mol
  broken: C-H in Fc1nccc(Br)n1 490.5, Cl-H in Cl (hydrogen chloride) 431.1
  formed: C-Cl in Fc1ncc(Cl)c(Br)n1 405.7, H-H in [H][H] (hydrogen) 435.4